# Tautomers, calculated (gas phase, 298.15 K, ±0.4 to 1 kcal/mol)

| tautomer A | tautomer B | ΔH (A to B) (kcal/mol) | ΔG (A to B) (kcal/mol) |
| --- | --- | --- | --- |
| CS(=O)(=O)C(=NO)c1cn[nH]c1 | CS(=O)(=O)C(NO)=C1C=NN=C1 | 32.6 | 32.2 |
| CS(=O)(=O)C(=NO)c1cn[nH]c1 | CS(=O)(=O)C(N=O)c1cn[nH]c1 | 18.1 | 17.2 |
| O=C(NC1(C#Cc2nnn[nH]2)CCNCC1)c1cccc(O)c1 | O=C1C=CC=C(C(=O)NC2(C#Cc3nn[nH]n3)CCNCC2)C1 | 18.2 | 17.5 |
| O=C(NC1(C#Cc2nnn[nH]2)CCNCC1)c1cccc(O)c1 | O=C(NC1(C#Cc2nn[nH]n2)CCNCC1)c1cccc(O)c1 | 0.5 | 0.8 |
| O=C(NC1(C#Cc2nnn[nH]2)CCNCC1)c1cccc(O)c1 | O=C1C=CC=C(C(O)=NC2(C#Cc3nn[nH]n3)CCNCC2)C1 | 29.1 | 28.6 |
| ON=Cn1ncnc1Cl | O=NCn1ncnc1Cl | 12.6 | 12.1 |
| CCc1cnc([N+](=O)[O-])cn1 | CC=C1C=NC(=[N+]([O-])O)C=N1 | 17.7 | 18.1 |
| CCc1cnc([N+](=O)[O-])cn1 | CC=C1C=NC([N+](=O)[O-])C=N1 | 21.2 | 21.1 |
| COC(=O)CNS(=O)(=O)CC1CC1 | COC(O)=CNS(=O)(=O)CC1CC1 | 25.9 | 25.7 |
| COC(C=O)Oc1nnn[nH]1 | COC(=CO)Oc1nn[nH]n1 | 8.9 | 9.0 |
| COC(C=O)Oc1nnn[nH]1 | COC(=CO)Oc1nnn[nH]1 | 9.8 | 9.9 |
| COC(C=O)Oc1nnn[nH]1 | COC(C=O)Oc1nn[nH]n1 | -0.4 | -0.2 |
| ONc1ccnc2ncnnc12 | ON=c1ccnc2nc[nH]nc1-2 | 8.4 | 8.1 |
| ONc1ccnc2ncnnc12 | O=Nc1ccnc2c1NNC=N2 | 22.3 | 22.3 |
| ONc1ccnc2ncnnc12 | O=Nc1ccnc2c1NN=CN2 | 6.7 | 6.3 |
| ONc1ccnc2ncnnc12 | O=NC1=C2NN=CN=C2NC=C1 | 5.7 | 6.1 |
| NC(S)C(=O)NCCc1ccccc1 | N=C(S)C(O)NCCc1ccccc1 | 21.9 | 21.3 |
| NC(S)C(=O)NCCc1ccccc1 | NC(=S)C(O)NCCc1ccccc1 | 7.6 | 8.3 |
| NC(S)C(=O)NCCc1ccccc1 | NC(S)=C(O)NCCc1ccccc1 | 20.1 | 19.7 |
| NC(S)C(=O)NCCc1ccccc1 | NC(S)C(O)=NCCc1ccccc1 | 15.6 | 14.9 |
| COC(=O)CCc1ccc(C)cc1 | COC(O)=CCc1ccc(C)cc1 | 25.8 | 25.7 |
| CC(CS)CC(N)=O | CC(C=C(N)O)CS | 24.8 | 24.5 |
| CC(CS)CC(N)=O | CC(CS)CC(=N)O | 11.8 | 12.0 |
| CCc1cccc(NC(=O)CO)c1 | CCc1cccc(NC(O)C=O)c1 | 16.8 | 17.0 |
| CCc1cccc(NC(=O)CO)c1 | CCc1cccc(N=C(O)CO)c1 | 10.9 | 11.2 |
| CCc1cccc(NC(=O)CO)c1 | CCc1cccc(NC(O)=CO)c1 | 23.5 | 23.6 |
| CC(=O)c1cnccc1C1CC1 | C=C(O)c1cnccc1C1CC1 | 11.2 | 11.3 |